Enthalpies of homolysis of Cc1nc(C=O)cc(Cc2ccccc2)n1 (computed, gas phase, 298.15 K, ±0.6 kcal/mol):

bond: radicals formed | enthalpy of homolysis (kcal/mol)
- C-H: Cc1nc([CH]c2ccccc2)cc(C=O)n1 + hydrogen atom, [H] | 81.9
- C-C: Cc1n[c]cc(C=O)n1 + benzyl radical, [CH2]c1ccccc1 | 87.8
- C-C: Cc1n[c]cc(Cc2ccccc2)n1 + formyl radical, [CH]=O | 91.9
- C-H: [CH2]c1nc(C=O)cc(Cc2ccccc2)n1 + hydrogen atom, [H] | 92.5
- C-C: [CH2]c1cc(C=O)nc(C)n1 + phenyl radical, [c]1ccccc1 | 92.8
- C-H: Cc1nc([C]=O)cc(Cc2ccccc2)n1 + hydrogen atom, [H] | 93.6
- C-C: methyl radical, [CH3] + O=Cc1cc(Cc2ccccc2)n[c]n1 | 103.2
- C-H: Cc1nc(C=O)cc(Cc2c[c]ccc2)n1 + hydrogen atom, [H] | 112.6
- C-H: Cc1nc(C=O)cc(Cc2[c]cccc2)n1 + hydrogen atom, [H] | 112.7
- C-H: Cc1nc(C=O)cc(Cc2cc[c]cc2)n1 + hydrogen atom, [H] | 113.0
- C-H: Cc1nc(C=O)[c]c(Cc2ccccc2)n1 + hydrogen atom, [H] | 116.2